Tautomeric equilibria, calculated (isolated molecules, 298.15 K, ±3 kJ/mol):

| tautomer A | tautomer B | ΔH (A to B) (kJ/mol) | ΔG (A to B) (kJ/mol) | B at equilibrium (%) |
| --- | --- | --- | --- | --- |
| CC(=O)Nc1cc2cccc(C(C)C)c2[nH]1 | CC(=O)N=C1Cc2cccc(C(C)C)c2N1 | 16 | 17 | <1 |
| CC(=O)Nc1cc2cccc(C(C)C)c2[nH]1 | C=C(O)Nc1cc2cccc(C(C)C)c2[nH]1 | 112 | 114 | <1 |
| CC(=O)Nc1cc2cccc(C(C)C)c2[nH]1 | C=C(O)NC1=Nc2c(cccc2C(C)C)C1 | 92 | 96 | <1 |
| CC(=O)Nc1cc2cccc(C(C)C)c2[nH]1 | CC(O)=Nc1cc2cccc(C(C)C)c2[nH]1 | 46 | 48 | <1 |
| COc1nc(N)c(C)[nH]1 | COc1nc(C)c(N)[nH]1 | 4 | 5 | 12 |
| NCCOC(=O)NCc1ccccc1 | NCCOC(O)=NCc1ccccc1 | 85 | 82 | <1 |
| CSC1COC(=O)C1 | CSC1C=C(O)OC1 | 90 | 88 | <1 |